Computed enthalpies of homolysis (isolated molecules, 298.15 K, machine-learned potential, ±1.8 kJ/mol)

CC=CC(C)(C)C

bond	radicals formed	enthalpy of homolysis (kJ/mol)
C-H	CC=[C]C(C)(C)C + hydrogen atom, [H]	453
C-H	C[C]=CC(C)(C)C + hydrogen atom, [H]	450
C-H	[CH2]C(C)(C)C=CC + hydrogen atom, [H]	428
C-C	methyl radical, [CH3] + [CH]=CC(C)(C)C	422
C-C	[CH]=CC + tert-butyl radical, C[C](C)C	409
C-H	[CH2]C=CC(C)(C)C + hydrogen atom, [H]	366
C-C	CC=C[C](C)C + methyl radical, [CH3]	307

CC=CC1CC1

bond	radicals formed	enthalpy of homolysis (kJ/mol)
C-C	[CH]=CC + [CH]1CC1	459
C-H	CC=CC1[CH]C1 + hydrogen atom, [H]	454
C-H	C[C]=CC1CC1 + hydrogen atom, [H]	450
C-H	CC=[C]C1CC1 + hydrogen atom, [H]	447
C-C	methyl radical, [CH3] + [CH]=CC1CC1	421
C-H	CC=C[C]1CC1 + hydrogen atom, [H]	396
C-H	[CH2]C=CC1CC1 + hydrogen atom, [H]	356

CC=CCC(C)C

bond	radicals formed	enthalpy of homolysis (kJ/mol)
C-H	C[C]=CCC(C)C + hydrogen atom, [H]	453
C-H	CC=[C]CC(C)C + hydrogen atom, [H]	453
C-H	[CH2]C(C)CC=CC + hydrogen atom, [H]	425
C-C	methyl radical, [CH3] + [CH]=CCC(C)C	425
C-C	[CH]=CC + [CH2]C(C)C	423
C-H	CC=CC[C](C)C + hydrogen atom, [H]	407
C-C	C[CH]CC=CC + methyl radical, [CH3]	372
C-H	[CH2]C=CCC(C)C + hydrogen atom, [H]	364
C-H	CC=C[CH]C(C)C + hydrogen atom, [H]	359
C-C	[CH2]C=CC + isopropyl radical, C[CH]C	306

CC=CCC(F)(F)F

bond	radicals formed	enthalpy of homolysis (kJ/mol)
C-F	CC=CC[C](F)F + fluorine atom, [F]	535
C-H	CC=[C]CC(F)(F)F + hydrogen atom, [H]	462
C-H	C[C]=CCC(F)(F)F + hydrogen atom, [H]	454
C-C	[CH]=CC + [CH2]C(F)(F)F	436
C-C	methyl radical, [CH3] + [CH]=CCC(F)(F)F	429
C-H	[CH2]C=CCC(F)(F)F + hydrogen atom, [H]	367
C-H	CC=C[CH]C(F)(F)F + hydrogen atom, [H]	367
C-C	[CH2]C=CC + F[C](F)F	363

CC=CCC(N)=O

bond	radicals formed	enthalpy of homolysis (kJ/mol)
N-H	CC=CCC([NH])=O + hydrogen atom, [H]	473
C-H	CC=[C]CC(N)=O + hydrogen atom, [H]	457
C-H	C[C]=CCC(N)=O + hydrogen atom, [H]	453
C-C	methyl radical, [CH3] + [CH]=CCC(N)=O	429
C-N	CC=CC[C]=O + amino radical, [NH2]	414
C-C	[CH]=CC + [CH2]C(N)=O	411
C-H	[CH2]C=CCC(N)=O + hydrogen atom, [H]	366
C-H	CC=C[CH]C(N)=O + hydrogen atom, [H]	343
C-C	[CH2]C=CC + N[C]=O	305

CC=CCC1CC1

bond	radicals formed	enthalpy of homolysis (kJ/mol)
C-H	CC=CCC1[CH]C1 + hydrogen atom, [H]	455
C-H	CC=[C]CC1CC1 + hydrogen atom, [H]	454
C-H	C[C]=CCC1CC1 + hydrogen atom, [H]	453
C-H	CC=CC[C]1CC1 + hydrogen atom, [H]	446
C-C	methyl radical, [CH3] + [CH]=CCC1CC1	425
C-C	[CH]=CC + [CH2]C1CC1	410
C-H	[CH2]C=CCC1CC1 + hydrogen atom, [H]	365
C-H	CC=C[CH]C1CC1 + hydrogen atom, [H]	350
C-C	[CH2]C=CC + [CH]1CC1	350

CC=CCC=O

bond	radicals formed	enthalpy of homolysis (kJ/mol)
C-H	CC=[C]CC=O + hydrogen atom, [H]	457
C-H	C[C]=CCC=O + hydrogen atom, [H]	453
C-C	methyl radical, [CH3] + [CH]=CCC=O	426
C-C	[CH]=CC + [CH2]C=O	392
C-H	CC=CC[C]=O + hydrogen atom, [H]	372
C-H	[CH2]C=CCC=O + hydrogen atom, [H]	366
C-H	CC=C[CH]C=O + hydrogen atom, [H]	330
C-C	[CH2]C=CC + formyl radical, [CH]=O	286

CC=CCCC#N

bond	radicals formed	enthalpy of homolysis (kJ/mol)
C-C	[CH2]CC=CC + [C]#N	508
C-H	CC=[C]CCC#N + hydrogen atom, [H]	457
C-H	C[C]=CCCC#N + hydrogen atom, [H]	453
C-C	[CH]=CC + [CH2]CC#N	428
C-C	methyl radical, [CH3] + [CH]=CCCC#N	425
C-H	CC=CC[CH]C#N + hydrogen atom, [H]	391
C-H	[CH2]C=CCCC#N + hydrogen atom, [H]	367
C-H	CC=C[CH]CC#N + hydrogen atom, [H]	362
C-C	[CH2]C=CC + [CH2]C#N	287